**Conformers (calculated, isolated molecules, atoms numbered as in the SMILES, hydrogens last, from a machine-learned potential, ±0.4 kJ/mol)**

COC(=O)c1ccc2[nH]nc([C@H](C)[C@H]3CCCCCCN3)c2c1:

| conformer | shape | ΔE (kJ/mol) |
| --- | --- | --- |
| 1 | C1-O2-C3-O4 0°; O2-C3-C5-C6 -1°; N10-C11-C12-C13 38°; C11-C12-C14-C15 -68° | 0.0 |
| 2 | C1-O2-C3-O4 0°; O2-C3-C5-C6 178°; N10-C11-C12-C13 50°; C11-C12-C14-C15 -176° | 3.0 |
| 3 | C1-O2-C3-O4 0°; O2-C3-C5-C6 2°; N10-C11-C12-C13 -121°; C11-C12-C14-C15 174° | 4.0 |
| 4 | C1-O2-C3-O4 0°; O2-C3-C5-C6 178°; N10-C11-C12-C13 32°; C11-C12-C14-C15 176° | 5.7 |
| 5 | C1-O2-C3-O4 0°; O2-C3-C5-C6 1°; N10-C11-C12-C13 -119°; C11-C12-C14-C15 -179° | 10.3 |

COC(=O)c1ccc2[nH]nc([C@H](C)[C@@H]3CCCCCCN3)c2c1:

| conformer | shape | ΔE (kJ/mol) |
| --- | --- | --- |
| 1 | C1-O2-C3-O4 0°; O2-C3-C5-C6 -1°; N10-C11-C12-C13 -115°; C11-C12-C14-C15 -48° | 0.0 |
| 2 | C1-O2-C3-O4 0°; O2-C3-C5-C6 0°; N10-C11-C12-C13 49°; C11-C12-C14-C15 -55° | 0.5 |
| 3 | C1-O2-C3-O4 0°; O2-C3-C5-C6 180°; N10-C11-C12-C13 49°; C11-C12-C14-C15 -47° | 1.4 |
| 4 | C1-O2-C3-O4 0°; O2-C3-C5-C6 -179°; N10-C11-C12-C13 -139°; C11-C12-C14-C15 65° | 4.8 |
| 5 | C1-O2-C3-O4 0°; O2-C3-C5-C6 1°; N10-C11-C12-C13 -139°; C11-C12-C14-C15 65° | 5.6 |